Computed hydrolysis of the C(=O)-N bond with O by substituent (gas phase, 298.15 K, ±0.6 kcal/mol):

substituent: molecule; product; reaction enthalpy (kcal/mol)
- methoxy: COC(N)C(=O)NCCN; COC(N)C(=O)O + NCCN; 10.1
- tert-butyl: CC(C)(C)C(N)C(=O)NCCN; CC(C)(C)C(N)C(=O)O + NCCN; 8.3
- methyl: CC(N)C(=O)NCCN; CC(N)C(=O)O + NCCN; 8.6
- 2-oxopropyl: CC(=O)CC(N)C(=O)NCCN; CC(=O)CC(N)C(=O)O + NCCN; 8.3
- benzyl: NCCNC(=O)C(N)Cc1ccccc1; NC(Cc1ccccc1)C(=O)O + NCCN; 9.4
- amino: NCCNC(=O)C(N)N; NC(N)C(=O)O + NCCN; 8.2
- hydroxymethyl: NCCNC(=O)C(N)CO; NC(CO)C(=O)O + NCCN; 10.0
- fluoro: NCCNC(=O)C(N)F; NC(F)C(=O)O + NCCN; 8.4